Conformers (computed, isolated molecules, atoms numbered as in the SMILES, hydrogens last, from a machine-learned potential, ±0.1 kcal/mol)

**c1cc(O[C@H]2CCC[C@H]3CC[C@H]3C2)ccn1**

conformer	shape	energy above the lowest (kcal/mol)
1	C2-C3-O4-C5 -2°; C3-O4-C5-C6 163°	0.00
2	C2-C3-O4-C5 -1°; C3-O4-C5-C6 159°	0.12
3	C2-C3-O4-C5 2°; C3-O4-C5-C6 78°	0.49
4	C2-C3-O4-C5 -178°; C3-O4-C5-C6 78°	2.41

**c1cc(OC2CCCCC2)c(NCC2CCCCCC2)cn1**

conformer	shape	energy above the lowest (kcal/mol)
1	C2-C3-O4-C5 4°; C3-O4-C5-C6 77°; C3-C11-N12-C13 -157°; C11-N12-C13-C14 62°; N12-C13-C14-C15 65°; O4 on C5 equatorial	0.00
2	C2-C3-O4-C5 15°; C3-O4-C5-C6 72°; C3-C11-N12-C13 144°; C11-N12-C13-C14 -56°; N12-C13-C14-C15 176°; O4 on C5 equatorial	0.18
3	C2-C3-O4-C5 -5°; C3-O4-C5-C6 161°; C3-C11-N12-C13 -161°; C11-N12-C13-C14 175°; N12-C13-C14-C15 67°; O4 on C5 equatorial	0.48
4	C2-C3-O4-C5 -101°; C3-O4-C5-C6 79°; C3-C11-N12-C13 -133°; C11-N12-C13-C14 -175°; N12-C13-C14-C15 69°; O4 on C5 equatorial	4.30
5	C2-C3-O4-C5 -80°; C3-O4-C5-C6 -57°; C3-C11-N12-C13 163°; C11-N12-C13-C14 -176°; N12-C13-C14-C15 -56°; O4 on C5 equatorial	5.00

**c1cc(OC2CCCCC2)c2oncc2c1**

conformer	shape	energy above the lowest (kcal/mol)
1	C2-C3-O4-C5 148°; C3-O4-C5-C6 -59°; O4 on C5 axial	0.00
2	C2-C3-O4-C5 7°; C3-O4-C5-C6 -164°; O4 on C5 axial	0.12
3	C2-C3-O4-C5 -158°; C3-O4-C5-C6 65°	5.95
4	C2-C3-O4-C5 6°; C3-O4-C5-C6 -165°	6.03

**c1cc(OC2CCCCC2)ncn1**

conformer	shape	energy above the lowest (kcal/mol)
1	C2-C3-O4-C5 179°; C3-O4-C5-C6 -81°; O4 on C5 equatorial	0.00
2	C2-C3-O4-C5 180°; C3-O4-C5-C6 -65°; O4 on C5 equatorial	3.33